**Vibrations (computed, gas phase, harmonic)**

O=c1ccn(-c2ccc([N+](=O)[O-])cc2)cc1, C11H8N2O3

Vibrational wavenumbers, cm⁻¹: 41, 48, 70, 83, 138, 184, 241, 242, 336, 401, 417, 427, 450, 452, 486, 522, 540, 612, 636, 649, 704, 722, 750, 769, 800, 820, 843, 858, 868, 876, 971, 975, 985, 996, 1016, 1024, 1034, 1102, 1128, 1137, 1197, 1208, 1266, 1314, 1329, 1340, 1372, 1385, 1442, 1446, 1493, 1540, 1588, 1603, 1647, 1659, 1672, 1715, 3206, 3207, 3214, 3214, 3229, 3231, 3236, 3237
Zero-point energy: 4.795 eV
Entropy at 298.15 K (vibrations below 60 cm^-1 counted as 60): 462.7 J/(mol K)
Rotational constants (GHz): 2.361, 0.212, 0.198

CC(C)(C)COCCN, C7H17NO

Vibrational wavenumbers, cm⁻¹: 36, 57, 110, 138, 183, 220, 248, 262, 265, 297, 304, 334, 362, 412, 418, 501, 550, 773, 855, 886, 925, 948, 952, 957, 960, 966, 1030, 1068, 1086, 1113, 1141, 1175, 1210, 1240, 1264, 1270, 1309, 1327, 1346, 1387, 1400, 1401, 1418, 1434, 1462, 1484, 1492, 1494, 1501, 1508, 1511, 1512, 1525, 1529, 1653, 2960, 2988, 2994, 2999, 3024, 3027, 3032, 3034, 3080, 3097, 3100, 3101, 3107, 3121, 3125, 3511, 3597
Zero-point energy: 6.516 eV
Entropy at 298.15 K (vibrations below 60 cm^-1 counted as 60): 438.1 J/(mol K)
Rotational constants (GHz): 3.162, 0.745, 0.711

C[P@@](C/C=N/O)N1CCC[C@@H]1O, C7H15N2O2P

Vibrational wavenumbers, cm⁻¹: 33, 75, 94, 103, 129, 133, 182, 201, 214, 225, 250, 281, 321, 371, 392, 415, 483, 506, 596, 632, 647, 683, 711, 787, 850, 871, 884, 900, 901, 934, 944, 971, 994, 1001, 1030, 1047, 1110, 1138, 1173, 1185, 1213, 1232, 1263, 1278, 1301, 1307, 1321, 1335, 1353, 1368, 1387, 1442, 1445, 1470, 1476, 1477, 1487, 1502, 1533, 1708, 3011, 3015, 3028, 3046, 3048, 3056, 3066, 3079, 3110, 3113, 3127, 3129, 3138, 3650, 3830
Zero-point energy: 6.183 eV
Entropy at 298.15 K (vibrations below 60 cm^-1 counted as 60): 483.7 J/(mol K)
Rotational constants (GHz): 0.975, 0.695, 0.483

C[P@@](C/C=N/O)N1CCC[C@H]1O, C7H15N2O2P

Vibrational wavenumbers, cm⁻¹: 31, 40, 72, 76, 140, 157, 186, 197, 206, 223, 264, 274, 319, 342, 373, 393, 420, 484, 506, 574, 631, 689, 717, 823, 849, 877, 884, 896, 900, 938, 952, 967, 973, 995, 1036, 1066, 1101, 1133, 1172, 1194, 1198, 1203, 1219, 1260, 1275, 1285, 1321, 1333, 1358, 1370, 1396, 1426, 1428, 1462, 1469, 1476, 1486, 1500, 1529, 1696, 3026, 3031, 3042, 3050, 3070, 3071, 3080, 3102, 3117, 3119, 3127, 3131, 3140, 3830, 3844
Zero-point energy: 6.171 eV
Entropy at 298.15 K (vibrations below 60 cm^-1 counted as 60): 492.0 J/(mol K)
Rotational constants (GHz): 0.888, 0.727, 0.500

C[P@@](C/C=N\O)N1CCC[C@H]1O, C7H15N2O2P

Vibrational wavenumbers, cm⁻¹: 43, 54, 76, 100, 132, 164, 186, 218, 222, 237, 270, 314, 366, 396, 431, 481, 514, 534, 581, 628, 642, 690, 709, 834, 851, 864, 885, 893, 895, 904, 928, 934, 970, 999, 1044, 1051, 1099, 1133, 1164, 1202, 1208, 1222, 1226, 1264, 1284, 1317, 1331, 1337, 1354, 1364, 1380, 1394, 1448, 1452, 1469, 1480, 1487, 1502, 1536, 1703, 3028, 3028, 3041, 3049, 3062, 3074, 3082, 3112, 3123, 3127, 3134, 3137, 3174, 3740, 3831
Zero-point energy: 6.208 eV
Entropy at 298.15 K (vibrations below 60 cm^-1 counted as 60): 479.2 J/(mol K)
Rotational constants (GHz): 1.103, 0.685, 0.513